Deprotonation enthalpies of CCCNCO (computed, gas phase, 298.15 K, ±1.8 kJ/mol)

ion formed,atom,deprotonation enthalpy (kJ/mol)
CCCNC[O-],O,1557.6
CCC[N-]CO,N,1588.9